Calculated forces (kcal/mol/Å, ±0.2) and positions (Å), a distorted molecule. Atoms in the order of the SMILES, hydrogens last

C=C[C@H](CCO)OC/C=C/CC(=O)O

Energy above the relaxed shape: 14.6 kcal/mol

30
forces, positions
C 44.7 -20.2 45.4 -2.442 0.736 -1.890
C -11.3 -23.5 21.0 -1.285 1.409 -1.940
C 47.7 16.7 -2.9 -0.164 1.174 -0.991
C -86.9 -4.2 -2.2 0.092 2.334 -0.009
C 1.1 0.4 -53.4 -0.878 2.168 1.224
O -12.6 -63.9 1.5 -0.452 1.153 2.057
O -9.3 0.8 -10.7 1.042 0.999 -1.797
C -5.2 19.3 19.0 2.125 0.359 -1.143
C 19.9 13.9 -50.9 1.756 -1.019 -0.733
C -10.6 2.7 56.9 1.565 -1.383 0.492
C -17.8 -42.7 38.4 1.086 -2.709 0.883
C -16.6 69.4 -22.0 -0.357 -2.701 1.449
O 37.2 -49.5 3.4 -1.106 -1.699 1.446
O -3.3 -11.3 5.3 -0.763 -3.875 1.888
H -2.4 16.1 -14.5 -2.543 -0.079 -1.140
H -33.6 7.3 -28.1 -3.243 0.960 -2.502
H 3.1 21.6 -18.1 -1.120 2.159 -2.659
H -12.4 -16.7 6.3 -0.274 0.281 -0.416
H 40.2 -2.5 10.4 1.061 2.386 0.364
H 5.6 1.2 -1.0 -0.174 3.272 -0.501
H 13.3 -7.1 2.6 -1.932 2.078 0.874
H 3.6 28.5 22.4 -0.854 3.065 1.766
H 14.4 44.6 15.0 -0.760 0.246 1.721
H 0.2 -4.0 -6.2 2.961 0.401 -1.829
H -3.3 -2.7 -3.7 2.439 0.929 -0.249
H -4.9 -9.8 -5.9 1.648 -1.709 -1.547
H 2.3 -1.3 -6.1 1.644 -0.660 1.308
H -8.5 14.0 -21.3 1.684 -3.204 1.709
H 1.3 2.2 0.4 1.072 -3.424 0.056
H 3.8 0.8 -1.1 -1.682 -3.770 2.179